Calculated vibrations (isolated molecules, harmonic)

CS/C(C[S@](C)=O)=N\O, C4H9NO2S2

Vibrational wavenumbers, cm⁻¹: 36, 75, 101, 148, 194, 215, 228, 244, 266, 304, 333, 362, 376, 403, 548, 605, 670, 704, 714, 743, 869, 952, 968, 990, 1005, 1009, 1099, 1144, 1225, 1260, 1334, 1362, 1382, 1439, 1456, 1474, 1484, 1508, 1637, 3043, 3048, 3065, 3135, 3142, 3150, 3160, 3163, 3841
Zero-point energy: 356.6 kJ/mol
Entropy at 298.15 K (vibrations below 60 cm^-1 counted as 60): 437.5 J/(mol K)
Rotational constants (GHz): 1.769, 0.800, 0.618

O=C/C=C/[N+](=O)[O-], C3H3NO3

Vibrational wavenumbers, cm⁻¹: 68, 142, 149, 236, 350, 430, 617, 684, 746, 870, 981, 986, 1016, 1130, 1224, 1295, 1384, 1419, 1598, 1689, 1757, 2957, 3221, 3241
Zero-point energy: 168.6 kJ/mol
Entropy at 298.15 K (vibrations below 60 cm^-1 counted as 60): 345.1 J/(mol K)
Rotational constants (GHz): 10.504, 1.214, 1.088

O=C/C=C\[N+](=O)[O-], C3H3NO3

Vibrational wavenumbers, cm⁻¹: 28, 72, 208, 312, 351, 440, 627, 661, 780, 837, 927, 990, 1020, 1090, 1224, 1358, 1394, 1412, 1598, 1680, 1732, 3081, 3189, 3249
Zero-point energy: 169.0 kJ/mol
Entropy at 298.15 K (vibrations below 60 cm^-1 counted as 60): 346.3 J/(mol K)
Rotational constants (GHz): 8.401, 1.502, 1.288

O=C(N[C@H]1c2nc[nH]c2[C@H]1/C=N/[C@@H]1CCCNC1)c1ncncn1, C15H18N8O

Vibrational wavenumbers, cm⁻¹: 13, 23, 29, 35, 42, 51, 64, 94, 104, 137, 148, 173, 226, 237, 248, 277, 280, 322, 346, 366, 404, 410, 440, 463, 466, 481, 502, 520, 551, 571, 630, 652, 659, 698, 703, 711, 733, 770, 773, 786, 818, 825, 859, 867, 875, 895, 934, 937, 970, 975, 979, 982, 993, 1010, 1031, 1044, 1055, 1076, 1084, 1110, 1120, 1131, 1136, 1146, 1165, 1173, 1179, 1191, 1198, 1214, 1243, 1251, 1278, 1293, 1312, 1317, 1324, 1332, 1345, 1351, 1366, 1371, 1378, 1382, 1392, 1400, 1416, 1423, 1453, 1463, 1481, 1489, 1490, 1499, 1505, 1515, 1546, 1588, 1610, 1649, 1711, 1757, 2944, 3019, 3026, 3026, 3031, 3034, 3070, 3070, 3077, 3090, 3092, 3098, 3195, 3198, 3260, 3509, 3611, 3678
Zero-point energy: 891.6 kJ/mol
Entropy at 298.15 K (vibrations below 60 cm^-1 counted as 60): 628.0 J/(mol K)
Rotational constants (GHz): 0.237, 0.209, 0.131